Tautomeric equilibria (calculated, gas phase, 298.15 K, ±2 kJ/mol):

| tautomer A | tautomer B | ΔH (A to B) (kJ/mol) | ΔG (A to B) (kJ/mol) |
| --- | --- | --- | --- |
| CC(=O)OCC(=O)OC(C)=O | C=C(O)OC(O)=COC(C)=O | 177 | 181 |
| CC(=O)OCC(=O)OC(C)=O | CC(=O)OC=C(O)OC(C)=O | 79 | 77 |
| CC(=O)OCC(=O)OC(C)=O | C=C(O)OCC(=O)OC(C)=O | 114 | 116 |
| CC(=O)OCC(=O)OC(C)=O | C=C(O)OCC(=O)OC(=C)O | 192 | 197 |